## Calculated bonds broken and formed (gas phase, 298.15 K, bond dissociation enthalpies in kcal/mol, ±0.6 kcal/mol)

CC(=O)C(C)(C)CC=O + [H][H] → CC(C)(C=O)CC=O + C
Broken: C-C in CC(=O)C(C)(C)CC=O 84.8, H-H in [H][H] 104.1
Formed: C-H in CC(C)(C=O)CC=O 89.5, C-H in C 104.7
ΔH = 188.9 - 194.2 = -5.3 kcal/mol

COC(=O)c1ccc2ccc(C(=O)O)nc2c1 + C → COC(=O)c1ccc2ccc(C(C)=O)nc2c1 + O
Broken: C-O in COC(=O)c1ccc2ccc(C(=O)O)nc2c1 112.8, C-H in C 104.7
Formed: C-C in COC(=O)c1ccc2ccc(C(C)=O)nc2c1 88.9, O-H in O 118.6
ΔH = 217.5 - 207.5 = 10.0 kcal/mol

CSC(CO)CO + Cl → OCCl + CSCCO
Broken: C-C in CSC(CO)CO 81.0, Cl-H in Cl 103.0
Formed: C-Cl in OCCl 83.2, C-H in CSCCO 94.1
ΔH = 184.0 - 177.3 = 6.7 kcal/mol

C=CC(OC=Cc1ccc(C#N)cc1)B(O)O + O → N#Cc1ccc(O)cc1 + C=COC(C=C)B(O)O
Broken: C-C in C=CC(OC=Cc1ccc(C#N)cc1)B(O)O 118.5, O-H in O 118.6
Formed: C-O in N#Cc1ccc(O)cc1 112.5, C-H in C=COC(C=C)B(O)O 113.9
ΔH = 237.1 - 226.4 = 10.7 kcal/mol

COC(=O)C1C=C1C(C)=O + CCl → C + COC(=O)C1C=C1C(=O)CCl
Broken: H-C in COC(=O)C1C=C1C(C)=O 96.1, C-Cl in CCl 83.6
Formed: H-C in C 104.7, C-Cl in COC(=O)C1C=C1C(=O)CCl 75.0
ΔH = 179.7 - 179.7 = 0.0 kcal/mol

CC(C)(C)CNC(=O)CP(=O)(O)O + CCl → C + CC(C)(C)C(Cl)NC(=O)CP(=O)(O)O
Broken: H-C in CC(C)(C)CNC(=O)CP(=O)(O)O 96.1, C-Cl in CCl 83.6
Formed: H-C in C 104.7, C-Cl in CC(C)(C)C(Cl)NC(=O)CP(=O)(O)O 80.4
ΔH = 179.7 - 185.1 = -5.4 kcal/mol